## Reaction enthalpies from bond strengths, calculated (gas phase, 298.15 K, bond dissociation enthalpies in kJ/mol, machine-learned potential, ±2 kJ/mol)

CC(=O)CC=C=CC(F)F + hydrogen, [H][H] -> acetone, CC(C)=O + C=C=CC(F)F
Broken: C-C in CC(=O)CC=C=CC(F)F 312.8, H-H in hydrogen, [H][H] 435.4
Formed: C-H in acetone, CC(C)=O 403.2, C-H in C=C=CC(F)F 382.8
ΔH = 748.2 - 786.0 = -37.8 kJ/mol

O=CCSSCc1ccncc1 + chlorine, ClCl -> O=CCSSCCl + Clc1ccncc1
Broken: C-C in O=CCSSCc1ccncc1 414.0, Cl-Cl in chlorine, ClCl 242.0
Formed: C-Cl in O=CCSSCCl 322.1, C-Cl in Clc1ccncc1 401.6
ΔH = 656.0 - 723.7 = -67.7 kJ/mol